**Tautomers, computed (isolated molecules, 298.15 K, ±0.3 to 0.7 kcal/mol)**

{"tautomer_a": "N=C(O)CC(=O)OCN", "tautomer_b": "NCOC(=O)CC(N)=O", "delta_h_a_to_b_kcal_per_mol": -12.7, "delta_g_a_to_b_kcal_per_mol": -13.2}
{"tautomer_a": "NCOC(=O)C=C(N)O", "tautomer_b": "NCOC(=O)CC(N)=O", "delta_h_a_to_b_kcal_per_mol": -10.7, "delta_g_a_to_b_kcal_per_mol": -10.7}
{"tautomer_a": "N=C(O)C=C(O)OCN", "tautomer_b": "NCOC(=O)CC(N)=O", "delta_h_a_to_b_kcal_per_mol": -22.2, "delta_g_a_to_b_kcal_per_mol": -23.6}
{"tautomer_a": "NCOC(=O)C=CO", "tautomer_b": "NCOC(=O)CC=O", "delta_h_a_to_b_kcal_per_mol": 3.7, "delta_g_a_to_b_kcal_per_mol": 2.1}
{"tautomer_a": "NCOC(O)=CCO", "tautomer_b": "NCOC(=O)CCO", "delta_h_a_to_b_kcal_per_mol": -26.8, "delta_g_a_to_b_kcal_per_mol": -26.3}
{"tautomer_a": "NCOC(O)=CCc1ccccc1", "tautomer_b": "NCOC(=O)CCc1ccccc1", "delta_h_a_to_b_kcal_per_mol": -28.7, "delta_g_a_to_b_kcal_per_mol": -28.2}
{"tautomer_a": "NCOC(O)=CF", "tautomer_b": "NCOC(=O)CF", "delta_h_a_to_b_kcal_per_mol": -25.6, "delta_g_a_to_b_kcal_per_mol": -26.2}
{"tautomer_a": "NCOC(O)C=S", "tautomer_b": "NCOC(=O)CS", "delta_h_a_to_b_kcal_per_mol": -27.0, "delta_g_a_to_b_kcal_per_mol": -27.7}
{"tautomer_a": "NCOC(O)=CS", "tautomer_b": "NCOC(=O)CS", "delta_h_a_to_b_kcal_per_mol": -20.6, "delta_g_a_to_b_kcal_per_mol": -20.9}
{"tautomer_a": "NCOC(O)=C[N+](=O)[O-]", "tautomer_b": "NCOC(=O)C[N+](=O)[O-]", "delta_h_a_to_b_kcal_per_mol": -9.8, "delta_g_a_to_b_kcal_per_mol": -11.0}
{"tautomer_a": "NCOC(=O)C=[N+]([O-])O", "tautomer_b": "NCOC(=O)C[N+](=O)[O-]", "delta_h_a_to_b_kcal_per_mol": -5.4, "delta_g_a_to_b_kcal_per_mol": -6.6}
{"tautomer_a": "NCOC(O)=C=[N+]([O-])O", "tautomer_b": "NCOC(=O)C[N+](=O)[O-]", "delta_h_a_to_b_kcal_per_mol": -58.7, "delta_g_a_to_b_kcal_per_mol": -58.7}
{"tautomer_a": "NCOC(O)=Cc1ccccc1", "tautomer_b": "NCOC(=O)Cc1ccccc1", "delta_h_a_to_b_kcal_per_mol": -21.4, "delta_g_a_to_b_kcal_per_mol": -22.0}
{"tautomer_a": "Nc1ccc(C=C(O)OCB(O)O)cc1", "tautomer_b": "Nc1ccc(CC(=O)OCB(O)O)cc1", "delta_h_a_to_b_kcal_per_mol": -22.9, "delta_g_a_to_b_kcal_per_mol": -22.9}
{"tautomer_a": "Nc1ccc(C=C(O)OCC(F)(F)F)cc1", "tautomer_b": "Nc1ccc(CC(=O)OCC(F)(F)F)cc1", "delta_h_a_to_b_kcal_per_mol": -23.1, "delta_g_a_to_b_kcal_per_mol": -22.9}
{"tautomer_a": "Nc1ccc(C=C(O)OC=CO)cc1", "tautomer_b": "Nc1ccc(CC(=O)OCC=O)cc1", "delta_h_a_to_b_kcal_per_mol": -30.0, "delta_g_a_to_b_kcal_per_mol": -30.0}
{"tautomer_a": "Nc1ccc(C=C(O)OCC=O)cc1", "tautomer_b": "Nc1ccc(CC(=O)OCC=O)cc1", "delta_h_a_to_b_kcal_per_mol": -22.6, "delta_g_a_to_b_kcal_per_mol": -23.3}
{"tautomer_a": "Nc1ccc(CC(=O)OC=CO)cc1", "tautomer_b": "Nc1ccc(CC(=O)OCC=O)cc1", "delta_h_a_to_b_kcal_per_mol": -6.4, "delta_g_a_to_b_kcal_per_mol": -6.6}
{"tautomer_a": "Nc1ccc(COC(O)=CCO)cc1", "tautomer_b": "Nc1ccc(COC(=O)CCO)cc1", "delta_h_a_to_b_kcal_per_mol": -27.0, "delta_g_a_to_b_kcal_per_mol": -27.0}